**Computed conformers of CCc1cccc(C(=O)COC(C)=O)c1 (gas phase, atoms numbered as in the SMILES, hydrogens last, ±0.004 eV)**

conformer: shape | energy above the lowest (eV)
1: C1-C2-C3-C4 -90°; C6-C7-C8-O9 177°; C7-C8-C10-O11 -178°; C8-C10-O11-C12 -76°; C10-O11-C12-C13 171° | 0.000
2: C1-C2-C3-C4 -91°; C6-C7-C8-O9 -177°; C7-C8-C10-O11 -180°; C8-C10-O11-C12 -74°; C10-O11-C12-C13 173° | 0.000
3: C1-C2-C3-C4 87°; C6-C7-C8-O9 -177°; C7-C8-C10-O11 -179°; C8-C10-O11-C12 -75°; C10-O11-C12-C13 173° | 0.001
4: C1-C2-C3-C4 88°; C6-C7-C8-O9 -2°; C7-C8-C10-O11 -178°; C8-C10-O11-C12 -75°; C10-O11-C12-C13 171° | 0.006
5: C1-C2-C3-C4 -85°; C6-C7-C8-O9 2°; C7-C8-C10-O11 -179°; C8-C10-O11-C12 -75°; C10-O11-C12-C13 173° | 0.008